Calculated conformers (gas phase, atoms numbered as in the SMILES, hydrogens last, machine-learned potential, ±0.004 eV):

CC(C)(C)[C@H]1C[C@H](Cl)[C@H](N)CC[C@@H]1S:

conformer: shape, relative energy (eV)
1: C1-C2-C5-C6 54°; C7-C9-N10-H29 -64°; C12-C13-S14-H36 -80°, 0.000
2: C1-C2-C5-C6 -63°; C7-C9-N10-H29 -63°; C12-C13-S14-H36 169°, 0.054
3: C1-C2-C5-C6 53°; C7-C9-N10-H29 60°; C12-C13-S14-H36 -79°, 0.090
4: C1-C2-C5-C6 -65°; C7-C9-N10-H29 57°; C12-C13-S14-H36 60°, 0.138
5: C1-C2-C5-C6 57°; C7-C9-N10-H29 174°; C12-C13-S14-H36 167°, 0.166

CC(C)(C)[C@H]1C[C@H](Cl)[C@@H](N)CC[C@H]1S:

1: C1-C2-C5-C6 -172°; C7-C9-N10-H29 -57°; C12-C13-S14-H36 -49°, 0.000
2: C1-C2-C5-C6 -171°; C7-C9-N10-H29 64°; C12-C13-S14-H36 -154°, 0.066
3: C1-C2-C5-C6 163°; C7-C9-N10-H29 64°; C12-C13-S14-H36 -56°, 0.091
4: C1-C2-C5-C6 -168°; C7-C9-N10-H29 -154°; C12-C13-S14-H36 -44°, 0.125
5: C1-C2-C5-C6 72°; C7-C9-N10-H29 64°; C12-C13-S14-H36 -41°, 0.148

CC(C)(C)[C@H]1C[C@H](Cl)[C@@H](N)CC[C@@H]1S:

1: C1-C2-C5-C6 65°; C7-C9-N10-H29 -179°; C12-C13-S14-H36 55°, 0.000
2: C1-C2-C5-C6 41°; C7-C9-N10-H29 -178°; C12-C13-S14-H36 51°, 0.025
3: C1-C2-C5-C6 -178°; C7-C9-N10-H29 -57°; C12-C13-S14-H36 174°, 0.037
4: C1-C2-C5-C6 158°; C7-C9-N10-H29 -52°; C12-C13-S14-H36 -64°, 0.082